# Tautomeric equilibria (calculated, gas phase, 298.15 K, ±0.3 to 1 kcal/mol)

tautomer A,tautomer B,ΔH (A to B) (kcal/mol),ΔG (A to B) (kcal/mol),B at equilibrium (%)
CC(=O)NC1CC1C,C=C(O)NC1CC1C,22.5,23.6,<1
CC(=O)NC1CC1C,CC(O)=NC1CC1C,11.4,11.9,<1
Oc1cnc(Cc2ccccc2)cn1,OC1=CNC(=Cc2ccccc2)C=N1,22.5,22.2,<1
Oc1cnc(Cc2ccccc2)cn1,O=c1cnc(Cc2ccccc2)c[nH]1,1.1,0.9,18
Oc1cnc(Cc2ccccc2)cn1,O=C1CNC(=Cc2ccccc2)C=N1,19.0,18.8,<1
Oc1cnc(Cc2ccccc2)cn1,O=C1CN=C(Cc2ccccc2)C=N1,20.5,20.0,<1
C#CCC(C)C=O,C#CCC(C)=CO,7.4,7.1,<1
O=C(OCC(=O)n1cccc1)C1CSOC1(C(=O)CF)[N+](=O)[O-],O=[N+]([O-])C1(C(O)=CF)OSCC1=C(O)OC=C(O)n1cccc1,54.2,54.5,<1
O=C(OCC(=O)n1cccc1)C1CSOC1(C(=O)CF)[N+](=O)[O-],O=C(OC=C(O)n1cccc1)C1CSOC1(C(=O)CF)[N+](=O)[O-],21.7,22.0,<1
O=C(OCC(=O)n1cccc1)C1CSOC1(C(=O)CF)[N+](=O)[O-],O=C(CF)C1([N+](=O)[O-])OSCC1=C(O)OC=C(O)n1cccc1,40.6,40.4,<1
O=C(OCC(=O)n1cccc1)C1CSOC1(C(=O)CF)[N+](=O)[O-],O=C(COC(O)=C1CSOC1(C(=O)CF)[N+](=O)[O-])n1cccc1,19.3,19.5,<1